Bonds broken and formed, calculated (gas phase, 298.15 K, bond dissociation enthalpies in kcal/mol, from a machine-learned potential, ±0.6 kcal/mol):

Oc1ccc2cc(C(F)(F)F)oc2c1 + S → FC(F)(F)c1cc2ccc(S)cc2o1 + O; broken C-O in Oc1ccc2cc(C(F)(F)F)oc2c1 111.4, S-H in S 90.9; formed C-S in FC(F)(F)c1cc2ccc(S)cc2o1 87.7, O-H in O 118.6; ΔH 202.3 - 206.3 = -4.0 kcal/mol